Calculated bond strengths (isolated molecules, 298.15 K, machine-learned potential, ±0.6 kcal/mol)

CSC(O)C=CC(=O)Cc1ccccc1

bond: radicals formed; bond dissociation enthalpy (kcal/mol)
- C-H: CSC(O)C=CC(=O)Cc1[c]cccc1 + [H]; 113.2
- C-H: CSC(O)C=CC(=O)Cc1cc[c]cc1 + [H]; 113.0
- C-H: CSC(O)C=CC(=O)Cc1c[c]ccc1 + [H]; 112.6
- C-H: CSC(O)C=[C]C(=O)Cc1ccccc1 + [H]; 110.0
- C-H: CSC(O)[C]=CC(=O)Cc1ccccc1 + [H]; 108.6
- O-H: CSC([O])C=CC(=O)Cc1ccccc1 + [H]; 102.9
- C-C: [CH]=CC(O)SC + O=[C]Cc1ccccc1; 98.7
- C-C: [CH2]C(=O)C=CC(O)SC + [c]1ccccc1; 97.3
- C-C: CS[CH]O + [CH]=CC(=O)Cc1ccccc1; 97.2
- C-H: [CH2]SC(O)C=CC(=O)Cc1ccccc1 + [H]; 95.8
- C-H: CSC(O)C=CC(=O)[CH]c1ccccc1 + [H]; 86.1
- C-H: CS[C](O)C=CC(=O)Cc1ccccc1 + [H]; 77.5
- C-S: [CH3] + O=C(C=CC(O)[S])Cc1ccccc1; 76.6
- C-O: CS[CH]C=CC(=O)Cc1ccccc1 + [OH]; 76.2
- C-C: CSC(O)C=C[C]=O + [CH2]c1ccccc1; 72.4
- C-S: C[S] + O=C(C=C[CH]O)Cc1ccccc1; 53.5

CC#CCC(=N)OCOc1ccccc1

- C-C: [CH3] + [C]#CCC(=N)OCOc1ccccc1; 126.4
- C-C: [C]#CC + [CH2]C(=N)OCOc1ccccc1; 118.6
- C-H: CC#CCC(=N)OCOc1cc[c]cc1 + [H]; 113.6
- C-H: CC#CCC(=N)OCOc1[c]cccc1 + [H]; 112.9
- C-H: CC#CCC(=N)OCOc1c[c]ccc1 + [H]; 112.4
- N-H: CC#CCC(=[N])OCOc1ccccc1 + [H]; 100.9
- C-O: CC#CCC(=N)OC[O] + [c]1ccccc1; 99.3
- C-H: CC#CCC(=N)O[CH]Oc1ccccc1 + [H]; 98.6
- C-O: CC#CC[C]=N + [O]COc1ccccc1; 98.3
- C-H: [CH2]C#CCC(=N)OCOc1ccccc1 + [H]; 91.6
- C-H: CC#C[CH]C(=N)OCOc1ccccc1 + [H]; 84.6
- C-C: [CH2]C#CC + N=[C]OCOc1ccccc1; 83.8
- C-O: CC#CCC(=N)[O] + [CH2]Oc1ccccc1; 83.2
- C-O: [CH2]OC(=N)CC#CC + [O]c1ccccc1; 69.1

C=CCC=CC(OC=C)C(C)C

- C-H: [CH]=COC(C=CCC=C)C(C)C + [H]; 112.2
- C-H: [CH]=CCC=CC(OC=C)C(C)C + [H]; 111.6
- C-H: C=CCC=[C]C(OC=C)C(C)C + [H]; 109.6
- C-H: C=[C]OC(C=CCC=C)C(C)C + [H]; 109.3
- C-H: C=CC[C]=CC(OC=C)C(C)C + [H]; 108.4
- C-H: C=[C]CC=CC(OC=C)C(C)C + [H]; 107.8
- C-H: [CH2]C(C)C(C=CCC=C)OC=C + [H]; 101.9
- C-O: C=CCC=CC([O])C(C)C + [CH]=C; 101.3
- C-C: [CH]=CCC=C + C=CO[CH]C(C)C; 99.0
- C-H: C=CCC=CC(OC=C)[C](C)C + [H]; 97.7
- C-C: C=CCC=CC([CH]C)OC=C + [CH3]; 89.3
- C-C: [CH2]C=C + [CH]=CC(OC=C)C(C)C; 86.8
- C-C: [CH]=C + [CH2]C=CC(OC=C)C(C)C; 85.9
- C-H: C=CCC=C[C](OC=C)C(C)C + [H]; 84.6
- C-H: C=C[CH]C=CC(OC=C)C(C)C + [H]; 78.0
- C-C: C=CCC=C[CH]OC=C + C[CH]C; 72.9
- C-O: C=CCC=C[CH]C(C)C + C=C[O]; 53.0

O=Cc1ccc(S)cc1

- C-H: O=Cc1[c]cc(S)cc1 + [H]; 113.3
- C-H: O=Cc1c[c]c(S)cc1 + [H]; 112.9
- C-C: [CH]=O + Sc1cc[c]cc1; 100.2
- C-H: O=[C]c1ccc(S)cc1 + [H]; 90.9
- C-S: O=Cc1cc[c]cc1 + [SH]; 88.2
- S-H: O=Cc1ccc([S])cc1 + [H]; 81.8